# Calculated enthalpies of homolysis (isolated molecules, 298.15 K, ±0.03 eV)

## CC(=O)CCc1cccc(S)c1

| bond | radicals formed | enthalpy of homolysis (eV) |
| --- | --- | --- |
| C-C | [CH3] + O=[C]CCc1cccc(S)c1 | 3.687 |
| C-C | C[C]=O + [CH2]Cc1cccc(S)c1 | 3.678 |
| C-C | [CH2]C(C)=O + [CH2]c1cccc(S)c1 | 3.160 |
| C-C | [CH2]CC(C)=O + Sc1c[c]ccc1 | 4.488 |
| C-S | CC(=O)CCc1c[c]ccc1 + [SH] | 3.814 |
| C-H | [CH2]C(=O)CCc1cccc(S)c1 + [H] | 4.183 |
| C-H | CC(=O)[CH]Cc1cccc(S)c1 + [H] | 3.988 |
| C-H | CC(=O)C[CH]c1cccc(S)c1 + [H] | 3.856 |
| C-H | CC(=O)CCc1[c]ccc(S)c1 + [H] | 4.898 |
| C-H | CC(=O)CCc1c[c]cc(S)c1 + [H] | 4.879 |
| C-H | CC(=O)CCc1cc[c]c(S)c1 + [H] | 4.923 |
| S-H | CC(=O)CCc1cccc([S])c1 + [H] | 3.479 |
| C-H | CC(=O)CCc1[c]c(S)ccc1 + [H] | 4.929 |

## CC(=O)CCc1cccc([N+](=O)[O-])c1

| bond | radicals formed | enthalpy of homolysis (eV) |
| --- | --- | --- |
| C-C | [CH3] + O=[C]CCc1cccc([N+](=O)[O-])c1 | 3.713 |
| C-C | C[C]=O + [CH2]Cc1cccc([N+](=O)[O-])c1 | 3.683 |
| C-C | [CH2]C(C)=O + [CH2]c1cccc([N+](=O)[O-])c1 | 3.184 |
| C-C | [CH2]CC(C)=O + O=[N+]([O-])c1c[c]ccc1 | 4.539 |
| C-H | [CH2]C(=O)CCc1cccc([N+](=O)[O-])c1 + [H] | 4.181 |
| C-H | CC(=O)[CH]Cc1cccc([N+](=O)[O-])c1 + [H] | 4.010 |
| C-H | CC(=O)C[CH]c1cccc([N+](=O)[O-])c1 + [H] | 3.855 |
| C-H | CC(=O)CCc1[c]ccc([N+](=O)[O-])c1 + [H] | 4.923 |
| C-H | CC(=O)CCc1c[c]cc([N+](=O)[O-])c1 + [H] | 4.914 |
| C-H | CC(=O)CCc1cc[c]c([N+](=O)[O-])c1 + [H] | 5.016 |
| C-H | CC(=O)CCc1[c]c([N+](=O)[O-])ccc1 + [H] | 4.985 |
| C-N | CC(=O)CCc1c[c]ccc1 + O=[N+][O-] | 3.216 |

## CC(=O)NCCc1cccc(-c2ccccc2)c1

| bond | radicals formed | enthalpy of homolysis (eV) |
| --- | --- | --- |
| C-C | [CH3] + O=[C]NCCc1cccc(-c2ccccc2)c1 | 3.847 |
| C-N | C[C]=O + [NH]CCc1cccc(-c2ccccc2)c1 | 4.239 |
| C-N | CC([NH])=O + [CH2]Cc1cccc(-c2ccccc2)c1 | 4.241 |
| C-C | [CH2]NC(C)=O + [CH2]c1cccc(-c2ccccc2)c1 | 3.169 |
| C-C | [CH2]CNC(C)=O + [c]1cccc(-c2ccccc2)c1 | 4.559 |
| C-C | CC(=O)NCCc1c[c]ccc1 + [c]1ccccc1 | 5.130 |
| C-H | [CH2]C(=O)NCCc1cccc(-c2ccccc2)c1 + [H] | 4.270 |
| N-H | CC(=O)[N]CCc1cccc(-c2ccccc2)c1 + [H] | 4.617 |
| C-H | CC(=O)N[CH]Cc1cccc(-c2ccccc2)c1 + [H] | 4.065 |
| C-H | CC(=O)NC[CH]c1cccc(-c2ccccc2)c1 + [H] | 3.949 |
| C-H | CC(=O)NCCc1[c]ccc(-c2ccccc2)c1 + [H] | 4.884 |
| C-H | CC(=O)NCCc1c[c]cc(-c2ccccc2)c1 + [H] | 4.875 |
| C-H | CC(=O)NCCc1cc[c]c(-c2ccccc2)c1 + [H] | 4.889 |
| C-H | CC(=O)NCCc1cccc(-c2[c]cccc2)c1 + [H] | 4.868 |
| C-H | CC(=O)NCCc1cccc(-c2c[c]ccc2)c1 + [H] | 4.875 |
| C-H | CC(=O)NCCc1cccc(-c2cc[c]cc2)c1 + [H] | 4.888 |
| C-H | CC(=O)NCCc1[c]c(-c2ccccc2)ccc1 + [H] | 4.883 |

## CC(=O)NCCc1cccc(C(=O)O)c1

| bond | radicals formed | enthalpy of homolysis (eV) |
| --- | --- | --- |
| C-C | [CH3] + O=[C]NCCc1cccc(C(=O)O)c1 | 3.844 |
| C-N | C[C]=O + [NH]CCc1cccc(C(=O)O)c1 | 4.215 |
| C-N | CC([NH])=O + [CH2]Cc1cccc(C(=O)O)c1 | 4.225 |
| C-C | [CH2]NC(C)=O + [CH2]c1cccc(C(=O)O)c1 | 3.162 |
| C-C | [CH2]CNC(C)=O + O=C(O)c1c[c]ccc1 | 4.561 |
| C-C | CC(=O)NCCc1c[c]ccc1 + O=[C]O | 4.634 |
| C-O | CC(=O)NCCc1cccc([C]=O)c1 + [OH] | 4.748 |
| C-H | [CH2]C(=O)NCCc1cccc(C(=O)O)c1 + [H] | 4.271 |
| N-H | CC(=O)[N]CCc1cccc(C(=O)O)c1 + [H] | 4.698 |
| C-H | CC(=O)N[CH]Cc1cccc(C(=O)O)c1 + [H] | 4.065 |
| C-H | CC(=O)NC[CH]c1cccc(C(=O)O)c1 + [H] | 4.041 |
| C-H | CC(=O)NCCc1[c]ccc(C(=O)O)c1 + [H] | 4.884 |
| C-H | CC(=O)NCCc1c[c]cc(C(=O)O)c1 + [H] | 4.896 |
| C-H | CC(=O)NCCc1cc[c]c(C(=O)O)c1 + [H] | 4.948 |
| O-H | CC(=O)NCCc1cccc(C([O])=O)c1 + [H] | 4.739 |
| C-H | CC(=O)NCCc1[c]c(C(=O)O)ccc1 + [H] | 4.926 |

## CC(=O)NCCc1cccc(C(C)=O)c1

| bond | radicals formed | enthalpy of homolysis (eV) |
| --- | --- | --- |
| C-C | [CH3] + CC(=O)c1cccc(CCN[C]=O)c1 | 3.853 |
| C-N | C[C]=O + CC(=O)c1cccc(CC[NH])c1 | 4.224 |
| C-N | CC([NH])=O + [CH2]Cc1cccc(C(C)=O)c1 | 4.230 |
| C-C | [CH2]NC(C)=O + [CH2]c1cccc(C(C)=O)c1 | 3.169 |
| C-C | [CH2]CNC(C)=O + CC(=O)c1c[c]ccc1 | 4.561 |
| C-C | CC(=O)NCCc1c[c]ccc1 + C[C]=O | 4.254 |
| C-C | CC(=O)NCCc1cccc([C]=O)c1 + [CH3] | 3.692 |
| C-H | [CH2]C(=O)NCCc1cccc(C(C)=O)c1 + [H] | 4.270 |
| N-H | CC(=O)[N]CCc1cccc(C(C)=O)c1 + [H] | 4.686 |
| C-H | CC(=O)N[CH]Cc1cccc(C(C)=O)c1 + [H] | 4.088 |
| C-H | CC(=O)NC[CH]c1cccc(C(C)=O)c1 + [H] | 3.830 |
| C-H | CC(=O)NCCc1[c]ccc(C(C)=O)c1 + [H] | 4.874 |
| C-H | CC(=O)NCCc1c[c]cc(C(C)=O)c1 + [H] | 4.878 |
| C-H | CC(=O)NCCc1cc[c]c(C(C)=O)c1 + [H] | 4.858 |
| C-H | [CH2]C(=O)c1cccc(CCNC(C)=O)c1 + [H] | 4.162 |
| C-H | CC(=O)NCCc1[c]c(C(C)=O)ccc1 + [H] | 4.850 |

## CC(=O)NCCc1cccc(C(F)(F)F)c1

| bond | radicals formed | enthalpy of homolysis (eV) |
| --- | --- | --- |
| C-C | [CH3] + O=[C]NCCc1cccc(C(F)(F)F)c1 | 3.860 |
| C-N | C[C]=O + [NH]CCc1cccc(C(F)(F)F)c1 | 4.225 |
| C-N | CC([NH])=O + [CH2]Cc1cccc(C(F)(F)F)c1 | 4.229 |
| C-C | [CH2]NC(C)=O + [CH2]c1cccc(C(F)(F)F)c1 | 3.162 |
| C-C | [CH2]CNC(C)=O + FC(F)(F)c1c[c]ccc1 | 4.580 |
| C-C | CC(=O)NCCc1c[c]ccc1 + F[C](F)F | 4.802 |
| C-F | CC(=O)NCCc1cccc([C](F)F)c1 + [F] | 5.186 |
| C-H | [CH2]C(=O)NCCc1cccc(C(F)(F)F)c1 + [H] | 4.271 |
| N-H | CC(=O)[N]CCc1cccc(C(F)(F)F)c1 + [H] | 4.711 |
| C-H | CC(=O)N[CH]Cc1cccc(C(F)(F)F)c1 + [H] | 4.080 |
| C-H | CC(=O)NC[CH]c1cccc(C(F)(F)F)c1 + [H] | 3.945 |
| C-H | CC(=O)NCCc1[c]ccc(C(F)(F)F)c1 + [H] | 4.893 |
| C-H | CC(=O)NCCc1c[c]cc(C(F)(F)F)c1 + [H] | 4.908 |
| C-H | CC(=O)NCCc1cc[c]c(C(F)(F)F)c1 + [H] | 4.965 |
| C-H | CC(=O)NCCc1[c]c(C(F)(F)F)ccc1 + [H] | 4.933 |

## CC(=O)NCCc1cccc(C)c1

| bond | radicals formed | enthalpy of homolysis (eV) |
| --- | --- | --- |
| C-C | [CH3] + Cc1cccc(CCN[C]=O)c1 | 3.838 |
| C-N | C[C]=O + Cc1cccc(CC[NH])c1 | 4.237 |
| C-N | CC([NH])=O + [CH2]Cc1cccc(C)c1 | 4.228 |
| C-C | [CH2]NC(C)=O + [CH2]c1cccc(C)c1 | 3.149 |
| C-C | [CH2]CNC(C)=O + Cc1c[c]ccc1 | 4.536 |
| C-C | CC(=O)NCCc1c[c]ccc1 + [CH3] | 4.473 |
| C-H | [CH2]C(=O)NCCc1cccc(C)c1 + [H] | 4.269 |
| N-H | CC(=O)[N]CCc1cccc(C)c1 + [H] | 4.697 |
| C-H | CC(=O)N[CH]Cc1cccc(C)c1 + [H] | 4.053 |
| C-H | CC(=O)NC[CH]c1cccc(C)c1 + [H] | 3.926 |
| C-H | CC(=O)NCCc1[c]ccc(C)c1 + [H] | 4.889 |
| C-H | CC(=O)NCCc1c[c]cc(C)c1 + [H] | 4.874 |
| C-H | CC(=O)NCCc1cc[c]c(C)c1 + [H] | 4.892 |
| C-H | [CH2]c1cccc(CCNC(C)=O)c1 + [H] | 3.882 |
| C-H | CC(=O)NCCc1[c]c(C)ccc1 + [H] | 4.874 |

## CC(=O)NCCc1cccc(C=O)c1

| bond | radicals formed | enthalpy of homolysis (eV) |
| --- | --- | --- |
| C-C | [CH3] + O=[C]NCCc1cccc(C=O)c1 | 3.845 |
| C-N | C[C]=O + [NH]CCc1cccc(C=O)c1 | 4.210 |
| C-N | CC([NH])=O + [CH2]Cc1cccc(C=O)c1 | 4.224 |
| C-C | [CH2]NC(C)=O + [CH2]c1cccc(C=O)c1 | 3.154 |
| C-C | [CH2]CNC(C)=O + O=Cc1c[c]ccc1 | 4.554 |
| C-C | CC(=O)NCCc1c[c]ccc1 + [CH]=O | 4.295 |
| C-H | [CH2]C(=O)NCCc1cccc(C=O)c1 + [H] | 4.267 |
| N-H | CC(=O)[N]CCc1cccc(C=O)c1 + [H] | 4.697 |
| C-H | CC(=O)N[CH]Cc1cccc(C=O)c1 + [H] | 4.064 |
| C-H | CC(=O)NC[CH]c1cccc(C=O)c1 + [H] | 3.878 |
| C-H | CC(=O)NCCc1[c]ccc(C=O)c1 + [H] | 4.876 |
| C-H | CC(=O)NCCc1c[c]cc(C=O)c1 + [H] | 4.897 |
| C-H | CC(=O)NCCc1cc[c]c(C=O)c1 + [H] | 4.919 |
| C-H | CC(=O)NCCc1cccc([C]=O)c1 + [H] | 3.940 |
| C-H | CC(=O)NCCc1[c]c(C=O)ccc1 + [H] | 4.913 |